# Computed heats of reaction (isolated molecules, 298.15 K, ±0.9 kcal/mol)

reaction: type; reaction enthalpy (kcal/mol); ΔG (kcal/mol)
CC(=O)c1c(F)cc2ccccc2c1[N+](=O)[O-] + NO (hydroxylamine) ⇌ CC(=NO)c1c(F)cc2ccccc2c1[N+](=O)[O-] + O (water): oxime formation; -12.9; -11.3
CC(=O)c1c(F)cc2ccccc2c1[N+](=O)[O-] + O (water) ⇌ CC(O)(O)c1c(F)cc2ccccc2c1[N+](=O)[O-]: hydration of the carbonyl group; -3.6; 9.6
CC(=O)c1c(F)cc2ccccc2c1[N+](=O)[O-] + ClCl (chlorine) ⇌ O=C(CCl)c1c(F)cc2ccccc2c1[N+](=O)[O-] + Cl (hydrogen chloride): chlorination of a saturated carbon; -24.0; -22.9
CC(=O)c1c(F)cc2ccccc2c1[N+](=O)[O-] + CN (methylamine) ⇌ CN=C(C)c1c(F)cc2ccccc2c1[N+](=O)[O-] + O (water): imine formation with methylamine; -3.2; -2.2
CC(=O)c1c(F)cc2ccccc2c1[N+](=O)[O-] + [H][H] (hydrogen) ⇌ CC(O)c1c(F)cc2ccccc2c1[N+](=O)[O-]: hydrogenation of the C=O bond; -16.4; -7.2
CC(=O)c1c(F)cc2ccccc2c1[N+](=O)[O-] + O[N+](=O)[O-] (nitric acid) ⇌ CC(=O)c1c(F)cc2cc([N+](=O)[O-])ccc2c1[N+](=O)[O-] + O (water): nitration of the aromatic ring with nitric acid; -28.3; -26.8
CC(=O)c1c(F)cc2ccccc2c1[N+](=O)[O-] + 3 [H][H] (hydrogen) ⇌ CC(=O)c1c(F)cc2ccccc2c1N + 2 O (water): reduction of the nitro group with hydrogen; -122.0; -118.5
CCCC(C(=O)NC[N+](=O)[O-])c1ccccc1 + ClCl (chlorine) ⇌ O=C(NC[N+](=O)[O-])C(CCCCl)c1ccccc1 + Cl (hydrogen chloride): chlorination of a saturated carbon; -27.4; -26.9
CCCC(C(=O)NC[N+](=O)[O-])c1ccccc1 + O[N+](=O)[O-] (nitric acid) ⇌ CCCC(C(=O)NC[N+](=O)[O-])c1cccc([N+](=O)[O-])c1 + O (water): nitration of the aromatic ring with nitric acid; -29.7; -28.0
CCCC(C(=O)NC[N+](=O)[O-])c1ccccc1 + O (water) ⇌ CCCC(C(=O)O)c1ccccc1 + NC[N+](=O)[O-]: hydrolysis of the C(=O)-N bond; 5.8; 3.5
CCCC(C(=O)NC[N+](=O)[O-])c1ccccc1 + 3 [H][H] (hydrogen) ⇌ CCCC(C(=O)NCN)c1ccccc1 + 2 O (water): reduction of the nitro group with hydrogen; -104.2; -101.0
CCCC(C(=O)NC[N+](=O)[O-])c1ccccc1 + C (methane) ⇌ CC(C(=O)NC[N+](=O)[O-])c1ccccc1 + CCC (propane): exchange of groups with methane; 3.2; 1.4
CCCC(C(=O)NC[N+](=O)[O-])c1ccccc1 + O[N+](=O)[O-] (nitric acid) ⇌ CCCC(C(=O)NC[N+](=O)[O-])c1ccc([N+](=O)[O-])cc1 + O (water): nitration of the aromatic ring with nitric acid; -29.5; -28.0
CCCC(C(=O)NC[N+](=O)[O-])c1ccccc1 + ClCl (chlorine) ⇌ CCCC(C(=O)NC[N+](=O)[O-])c1cccc(Cl)c1 + Cl (hydrogen chloride): chlorination of the aromatic ring; -28.6; -28.0
CCCC(C(=O)NC[N+](=O)[O-])c1ccccc1 + C (methane) ⇌ CCCCC(=O)NC[N+](=O)[O-] + Cc1ccccc1 (toluene): exchange of groups with methane; 5.2; 1.3
COC(=O)c1cscc1C(=O)OC + ClCl (chlorine) ⇌ COC(=O)c1cscc1C(=O)OCCl + Cl (hydrogen chloride): chlorination of a saturated carbon; -28.5; -27.4
COC(=O)c1cscc1C(=O)OC + C (methane) ⇌ COC(=O)c1cscc1C + COC=O (methyl formate): exchange of groups with methane; 4.1; 2.0
COC(=O)c1cscc1C(=O)OC + ClCl (chlorine) ⇌ COC(=O)c1csc(Cl)c1C(=O)OC + Cl (hydrogen chloride): chlorination of the aromatic ring; -23.9; -23.5
COC(=O)c1cscc1C(=O)OC + O (water) ⇌ CO (methanol) + COC(=O)c1cscc1C(=O)O: hydrolysis of the C(=O)-O bond; 1.6; 1.2
COC(=O)c1cscc1C(=O)OC + O[N+](=O)[O-] (nitric acid) ⇌ COC(=O)c1csc([N+](=O)[O-])c1C(=O)OC + O (water): nitration of the aromatic ring with nitric acid; -23.4; -21.9
N#CCOc1cccc(Cl)c1 + O[N+](=O)[O-] (nitric acid) ⇌ N#CCOc1ccc([N+](=O)[O-])c(Cl)c1 + O (water): nitration of the aromatic ring with nitric acid; -22.9; -21.5
N#CCOc1cccc(Cl)c1 + C (methane) ⇌ C#N (hydrogen cyanide) + CCOc1cccc(Cl)c1: exchange of groups with methane; 2.1; 1.4
N#CCOc1cccc(Cl)c1 + ClCl (chlorine) ⇌ N#CC(Cl)Oc1cccc(Cl)c1 + Cl (hydrogen chloride): chlorination of a saturated carbon; -25.2; -24.7
N#CCOc1cccc(Cl)c1 + O[N+](=O)[O-] (nitric acid) ⇌ N#CCOc1cccc(Cl)c1[N+](=O)[O-] + O (water): nitration of the aromatic ring with nitric acid; -20.2; -19.1
N#CCOc1cccc(Cl)c1 + C (methane) ⇌ CC#N (acetonitrile) + COc1cccc(Cl)c1: exchange of groups with methane; -2.7; -4.1
N#CCOc1cccc(Cl)c1 + ClCl (chlorine) ⇌ N#CCOc1cc(Cl)cc(Cl)c1 + Cl (hydrogen chloride): chlorination of the aromatic ring; -28.1; -27.7
N#CCOc1cccc(Cl)c1 + O (water) ⇌ NC(=O)COc1cccc(Cl)c1: addition of water to the C≡N bond; -23.0; -11.6
N#CCOc1cccc(Cl)c1 + ClCl (chlorine) ⇌ N#CCOc1cccc(Cl)c1Cl + Cl (hydrogen chloride): chlorination of the aromatic ring; -25.0; -24.6